## Heats of reaction (calculated, isolated molecules, 298.15 K, ±0.7 kcal/mol)

reaction: type; reaction enthalpy (kcal/mol); Gibbs energy of reaction (kcal/mol); log10 K
- COC(=O)c1c[nH]c(C)n1 + ClCl → COC(=O)c1c[nH]c(CCl)n1 + Cl: chlorination of a saturated carbon; -26.2; -25.2; 18.5
- COC(=O)c1c[nH]c(C)n1 + ClCl → COC(=O)c1nc(C)[nH]c1Cl + Cl: chlorination of the aromatic ring; -24.6; -24.0; 17.6
- COC(=O)c1c[nH]c(C)n1 + O → CO + Cc1nc(C(=O)O)c[nH]1: hydrolysis of the C(=O)-O bond; 2.8; 1.8; -1.3
- COC(=O)c1c[nH]c(C)n1 + ClCl → Cc1nc(C(=O)OCCl)c[nH]1 + Cl: chlorination of a saturated carbon; -28.5; -27.7; 20.3
- COC(=O)c1c[nH]c(C)n1 + C → COC=O + Cc1c[nH]c(C)n1: exchange of groups with methane; 8.3; 5.9; -4.3
- COC(=O)c1c[nH]c(C)n1 + O[N+](=O)[O-] → COC(=O)c1nc(C)[nH]c1[N+](=O)[O-] + O: nitration of the aromatic ring with nitric acid; -22.1; -20.8; 15.2
- CC(=O)OCOc1cccc(C(N)=O)c1 + ClCl → CC(=O)OCOc1cc(Cl)cc(C(N)=O)c1 + Cl: chlorination of the aromatic ring; -28.8; -28.1; 20.6
- CC(=O)OCOc1cccc(C(N)=O)c1 + ClCl → NC(=O)c1cccc(OCOC(=O)CCl)c1 + Cl: chlorination of a saturated carbon; -21.7; -20.5; 15.1
- CC(=O)OCOc1cccc(C(N)=O)c1 + O → CC(=O)O + NC(=O)c1cccc(OCO)c1: hydrolysis of the C(=O)-O bond; 0.9; -0.8; 0.6
- CC(=O)OCOc1cccc(C(N)=O)c1 + O[N+](=O)[O-] → CC(=O)OCOc1ccc([N+](=O)[O-])c(C(N)=O)c1 + O: nitration of the aromatic ring with nitric acid; -24.6; -22.6; 16.5
- CC(=O)OCOc1cccc(C(N)=O)c1 + ClCl → CC(=O)OCOc1cc(C(N)=O)ccc1Cl + Cl: chlorination of the aromatic ring; -27.2; -26.6; 19.5
- CC(=O)OCOc1cccc(C(N)=O)c1 + C → CC + NC(=O)c1cccc(OCOC=O)c1: exchange of groups with methane; 10.6; 10.1; -7.4
- CC(=O)OCOc1cccc(C(N)=O)c1 + ClCl → CC(=O)OC(Cl)Oc1cccc(C(N)=O)c1 + Cl: chlorination of a saturated carbon; -28.3; -27.6; 20.2
- CC(=O)OCOc1cccc(C(N)=O)c1 + O → CC(=O)OCOc1cccc(C(=O)O)c1 + N: hydrolysis of the C(=O)-N bond; 0.1; 0.2; -0.2
- OCC=Cc1cccc(Cl)c1 + Br → OCCC(Br)c1cccc(Cl)c1: addition of hydrogen bromide to the C=C bond; -15.4; -4.2; 3.1
- OCC=Cc1cccc(Cl)c1 + ClCl → OC(Cl)C=Cc1cccc(Cl)c1 + Cl: chlorination of a saturated carbon; -33.0; -32.3; 23.7
- OCC=Cc1cccc(Cl)c1 + O → OCCC(O)c1cccc(Cl)c1: addition of water to the C=C bond; -9.7; 2.4; -1.7
- OCC=Cc1cccc(Cl)c1 + O → OCC(O)Cc1cccc(Cl)c1: addition of water to the C=C bond; -11.0; 0.9; -0.7
- OCC=Cc1cccc(Cl)c1 + Br → OCC(Br)Cc1cccc(Cl)c1: addition of hydrogen bromide to the C=C bond; -17.6; -6.0; 4.4
- OCC=Cc1cccc(Cl)c1 + BrBr → OCC(Br)C(Br)c1cccc(Cl)c1: addition of bromine to the C=C bond; -27.5; -15.0; 11.0
- OCC=Cc1cccc(Cl)c1 + ClCl → OCC=Cc1ccc(Cl)c(Cl)c1 + Cl: chlorination of the aromatic ring; -27.2; -26.6; 19.5
- OCC=Cc1cccc(Cl)c1 + [H][H] → OCCCc1cccc(Cl)c1: hydrogenation of the C=C bond; -27.6; -18.4; 13.5